Calculated reaction enthalpies from bond strengths (isolated molecules, 298.15 K, bond dissociation enthalpies in kcal/mol, ±0.6 kcal/mol)

NCC(=O)NCOC(F)(F)F + [H][H] (hydrogen) -> NCC=O + NCOC(F)(F)F: ΔH 9.1 kcal/mol
  broken: C-N in NCC(=O)NCOC(F)(F)F 98.2, H-H in [H][H] (hydrogen) 104.1
  formed: C-H in NCC=O 88.9, N-H in NCOC(F)(F)F 104.3

NCC(=O)NCc1ccc(Cl)cc1 + N (ammonia) -> NC(=O)NCc1ccc(Cl)cc1 + CN (methylamine): ΔH 0.4 kcal/mol
  broken: C-C in NCC(=O)NCc1ccc(Cl)cc1 83.2, N-H in N (ammonia) 107.2
  formed: C-N in NC(=O)NCc1ccc(Cl)cc1 97.3, C-H in CN (methylamine) 92.7

NCC(N)C(=O)NCC(F)(F)F + CCl (chloromethane) -> CNC(=O)C(N)CN + FC(F)(F)CCl: ΔH 3.9 kcal/mol
  broken: N-C in NCC(N)C(=O)NCC(F)(F)F 101.4, C-Cl in CCl (chloromethane) 83.6
  formed: N-C in CNC(=O)C(N)CN 98.5, C-Cl in FC(F)(F)CCl 82.6

NCC(N)C(=O)NCC=O + C (methane) -> CNC(=O)C(N)CN + CC=O (acetaldehyde): ΔH 3.7 kcal/mol
  broken: N-C in NCC(N)C(=O)NCC=O 92.8, C-H in C (methane) 104.7
  formed: N-C in CNC(=O)C(N)CN 98.5, C-H in CC=O (acetaldehyde) 95.3

NCC(N)C(=O)NCc1ccccc1 + ClCl (chlorine) -> NC(Cl)C(=O)NCc1ccccc1 + NCCl: ΔH -25.0 kcal/mol
  broken: C-C in NCC(N)C(=O)NCc1ccccc1 72.8, Cl-Cl in ClCl (chlorine) 57.8
  formed: C-Cl in NC(Cl)C(=O)NCc1ccccc1 73.7, C-Cl in NCCl 81.9

NCCNC(=O)C(N)C(=O)O + OO (hydrogen peroxide) -> NCO + NC(C(=O)O)C(=O)NCO: ΔH -56.1 kcal/mol
  broken: C-C in NCCNC(=O)C(N)C(=O)O 77.8, O-O in OO (hydrogen peroxide) 50.1
  formed: C-O in NCO 92.4, C-O in NC(C(=O)O)C(=O)NCO 91.6